## Conformers (computed, isolated molecules, atoms numbered as in the SMILES, hydrogens last, ±0.004 eV)

### C[Si](C)(C)O/N=C(/Br)c1nnns1

conformer: shape, relative energy (eV)
- 1: C1-Si2-O5-N6 -61°; Si2-O5-N6-C7 -179°; N6-C7-C9-N10 180°, 0.000
- 2: C1-Si2-O5-N6 -62°; Si2-O5-N6-C7 177°; N6-C7-C9-N10 -29°, 0.273

### C[Si](C)(C)O/N=C(\c1nnn[nH]1)[N+](=O)[O-]

- 1: C1-Si2-O5-N6 -180°; Si2-O5-N6-C7 180°; N6-C7-C8-N9 180°; N6-C7-N13-O14 -89°, 0.000
- 2: C1-Si2-O5-N6 -62°; Si2-O5-N6-C7 177°; N6-C7-C8-N9 -177°; N6-C7-N13-O14 -101°, 0.000
- 3: C1-Si2-O5-N6 -60°; Si2-O5-N6-C7 178°; N6-C7-C8-N9 -24°; N6-C7-N13-O14 26°; hydrogen bond N12-H···O15 2.11 Å, 0.055

### C[Si](C)(C)O/N=C/[C@H]1c2n[nH]nc2C[C@@H](C=O)[C@@H]1CO

- 1: C1-Si2-O5-N6 60°; Si2-O5-N6-C7 177°; N6-C7-C8-C9 144°; C14-C15-C16-O17 22°; C15-C18-C19-O20 -67°, 0.000
- 2: C1-Si2-O5-N6 178°; Si2-O5-N6-C7 177°; N6-C7-C8-C9 129°; C14-C15-C16-O17 -113°; C15-C18-C19-O20 73°, 0.044
- 3: C1-Si2-O5-N6 -58°; Si2-O5-N6-C7 -180°; N6-C7-C8-C9 -117°; C14-C15-C16-O17 17°; C15-C18-C19-O20 -53°, 0.044
- 4: C1-Si2-O5-N6 -176°; Si2-O5-N6-C7 176°; N6-C7-C8-C9 -120°; C14-C15-C16-O17 -115°; C15-C18-C19-O20 75°, 0.063
- 5: C1-Si2-O5-N6 60°; Si2-O5-N6-C7 177°; N6-C7-C8-C9 131°; C14-C15-C16-O17 -108°; C15-C18-C19-O20 -59°, 0.074